Reaction energies (calculated, isolated molecules, 298.15 K, machine-learned potential, ±0.8 kcal/mol)

reaction: type; reaction enthalpy (kcal/mol); ΔG (kcal/mol)
- C=CC=Cc1ccc(Cl)cc1 + hydrogen bromide (Br) → Clc1ccc(C=CCCBr)cc1: addition of hydrogen bromide to the C=C bond; -12.2; -1.4
- C=CC=Cc1ccc(Cl)cc1 + hydrogen ([H][H]) → CCC=Cc1ccc(Cl)cc1: hydrogenation of the C=C bond; -25.6; -17.3
- CCCOS(=O)(=O)c1ccccc1 + chlorine (ClCl) → CCCOS(=O)(=O)c1cccc(Cl)c1 + hydrogen chloride (Cl): chlorination of the aromatic ring; -28.3; -27.6
- CCCOS(=O)(=O)c1ccccc1 + chlorine (ClCl) → CCCOS(=O)(=O)c1ccc(Cl)cc1 + hydrogen chloride (Cl): chlorination of the aromatic ring; -28.8; -28.2
- CSCNc1cccc(C#N)c1 + nitric acid (O[N+](=O)[O-]) → CSCNc1cc(C#N)ccc1[N+](=O)[O-] + water (O): nitration of the aromatic ring with nitric acid; -30.5; -28.8
- CSCNc1cccc(C#N)c1 + nitric acid (O[N+](=O)[O-]) → CSCNc1cccc(C#N)c1[N+](=O)[O-] + water (O): nitration of the aromatic ring with nitric acid; -25.4; -23.5
- CC(C)CNC(=O)OCC(F)(F)F + chlorine (ClCl) → CC(CCl)CNC(=O)OCC(F)(F)F + hydrogen chloride (Cl): chlorination of a saturated carbon; -29.1; -28.0
- CC(C)CNC(=O)OCC(F)(F)F + methane (C) → CCOC(=O)NCC(C)C + fluoroform (FC(F)F): exchange of groups with methane; 4.9; 2.7